A distorted molecule, computed positions (Å) and forces (kJ/mol/Å, ±0.9). Atoms in the order of the SMILES, hydrogens last

## CSC(=C=O)CCC(=O)O

Energy above the relaxed shape: 24.9 kJ/mol

| atom | x (Å) | y (Å) | z (Å) | Fx (kJ/mol/Å) | Fy (kJ/mol/Å) | Fz (kJ/mol/Å) |
| --- | --- | --- | --- | --- | --- | --- |
| C1 | -1.740 | 1.032 | 1.282 | 125.2 | 12.1 | 18.9 |
| S2 | -2.208 | 0.652 | -0.406 | 5.3 | -25.3 | -54.3 |
| C3 | -1.016 | -0.573 | -0.918 | -26.1 | 108.5 | 34.9 |
| C4 | -1.377 | -1.788 | -0.608 | -97.6 | -201.8 | 69.4 |
| O5 | -1.776 | -2.855 | -0.309 | 62.6 | 133.3 | -44.1 |
| C6 | 0.265 | -0.232 | -1.607 | -16.1 | -217.8 | -103.3 |
| C7 | 1.231 | 0.510 | -0.775 | 24.4 | 73.6 | 138.3 |
| C8 | 1.688 | -0.271 | 0.430 | 47.1 | -188.9 | 67.7 |
| O9 | 1.701 | -1.493 | 0.491 | -16.3 | 135.8 | -19.4 |
| O10 | 2.147 | 0.472 | 1.470 | -113.7 | 212.9 | -261.7 |
| H11 | -2.420 | 1.788 | 1.660 | -10.6 | -1.7 | -0.5 |
| H12 | -1.767 | 0.139 | 1.887 | -29.8 | -20.5 | 22.9 |
| H13 | -0.699 | 1.408 | 1.346 | -61.6 | 0.6 | -12.4 |
| H14 | 0.020 | 0.302 | -2.512 | 8.6 | 34.8 | -23.2 |
| H15 | 0.710 | -1.216 | -1.939 | -24.3 | 96.6 | 27.4 |
| H16 | 2.110 | 0.780 | -1.324 | 58.2 | 11.4 | -39.6 |
| H17 | 0.799 | 1.444 | -0.432 | -5.6 | 20.5 | 8.2 |
| H18 | 2.418 | -0.070 | 2.160 | 70.2 | -184.1 | 170.7 |

Bond to hydrogen, length, relaxed length, force on H away from its neighbour:
C1–H11 1.085 1.089 5.3
C1–H12 1.079 1.087 30.6
C1–H13 1.109 1.087 -58.4
C6–H14 1.079 1.091 34.7
C6–H15 1.130 1.089 -101.8
C7–H16 1.071 1.092 70.9
C7–H17 1.085 1.088 22.5
O10–H18 0.918 0.965 257.6